# Isomers (calculated, isolated molecules, 298.15 K)

## C12H13ClO3 (±1.1 kJ/mol)

isomer	enthalpy above the lowest of these (kJ/mol)
COc1ccc([C@H](O)/C=C\C(=O)CCl)cc1	5.7
COc1ccc([C@H](O)/C=C/C(=O)CCl)cc1	0.0

## C19H29N3O2 (±1.4 kJ/mol)

isomer	enthalpy above the lowest of these (kJ/mol)
CO[C@H]1[C@@H](CN[C@@H]2CNCC[C@@H]2/C=N\c2ccccc2)C[C@H]1CO	23.5
CO[C@H]1[C@@H](CO)C[C@@H]1CN[C@H]1CNCC[C@H]1/C=N\c1ccccc1	17.1
CO[C@H]1[C@@H](CO)C[C@@H]1CN[C@H]1CNCC[C@@H]1/C=N\c1ccccc1	6.9
CO[C@H]1[C@H](CO)C[C@H]1CN[C@@H]1CNCC[C@@H]1/C=N/c1ccccc1	0.0

## C8H13Cl (±1.7 kJ/mol)

isomer	enthalpy above the lowest of these (kJ/mol)
CC(C)(C)[C@H]1C=C1CCl	185.0
CC#CC[C@H](Cl)C(C)C	93.9
C=CC[C@H]1CC[C@@H]1CCl	88.4
C=CCC[C@H](C=C)CCl	80.5
C=C(/C=C/C(C)C)CCl	51.2
Cl[C@H]1CC[C@H](C2CC2)C1	35.8
C=CC[C@H]1CC[C@@H](Cl)C1	10.7
C=C(C)[C@H]1CC[C@H](Cl)C1	0.0

## C3H9NSi (±1 kJ/mol)

isomer	enthalpy above the lowest of these (kJ/mol)
[SiH3][C@H]1CCN1	92.4
N[C@H]1C[C@H]1[SiH3]	54.2
C/N=C(\C)[SiH3]	41.2
NC/C=C/[SiH3]	34.2
C=C[SiH2]CN	28.1
C/C=N/C[SiH3]	24.3
C/N=C/C[SiH3]	18.4
N/C=C\C[SiH3]	12.7
C/C([SiH3])=C\N	0.0

## C4H7NO2 (±0.7 kJ/mol)

isomer	enthalpy above the lowest of these (kJ/mol)
C/C=N\C(=O)CO	5.8
C/C=N/C(=O)CO	0.0

## C12H15N3O6S2 (±4 kJ/mol)

isomer	enthalpy above the lowest of these (kJ/mol)
C[C@]1(/C(=N\[C@]23S[C@H]2OCN3C#CCO)NS(=O)(=O)[C@H]2CO2)CO1	375.0
C[C@H]1CC[C@](C(N)=O)(S(=O)(=O)c2onc(C#N)c2S(C)(=O)=O)C1	0.0

## C17H26N4S (±1.3 kJ/mol)

isomer	enthalpy above the lowest of these (kJ/mol)
c1cnc2c(c1)N[C@H](CN[C@]13CCCSC[C@H]1NCC3)CC2	6.8
c1cnc2c(c1)N[C@H](CN[C@@]13CCCSC[C@H]1NCC3)CC2	6.2
c1cnc2c(c1)N[C@H](CN[C@@]13CCCSC[C@@H]1NCC3)CC2	5.1
c1cnc2c(c1)N[C@H](CN[C@]13CCCSC[C@@H]1NCC3)CC2	0.0

## C16H29F2NOSSi (±1.3 kJ/mol)

isomer	enthalpy above the lowest of these (kJ/mol)
CC(=O)[C@H]1[C@H]2CCSC[C@H]2NCCC[C@H]1C(F)(F)[Si](C)(C)C	21.3
CC(=O)[C@H]1[C@H]2CCSC[C@@H]2NCCC[C@@H]1C(F)(F)[Si](C)(C)C	7.9
CC(=O)[C@H]1[C@@H]2CCSC[C@H]2NCCC[C@H]1C(F)(F)[Si](C)(C)C	3.8
CC(=O)[C@H]1[C@H]2CCSC[C@H]2NCCC[C@@H]1C(F)(F)[Si](C)(C)C	0.0